**Vibrations (computed, isolated molecules, harmonic)**

**C=C[C@H](S/C=C/C(C)=O)c1cccs1, C11H12OS2**

Frequencies (harmonic, cm-1): 22, 26, 36, 50, 81, 111, 118, 119, 150, 209, 220, 249, 283, 331, 354, 389, 440, 520, 564, 584, 586, 602, 660, 711, 713, 768, 801, 806, 844, 848, 874, 911, 916, 944, 954, 975, 987, 1009, 1044, 1061, 1099, 1143, 1184, 1195, 1207, 1250, 1267, 1304, 1321, 1328, 1394, 1397, 1459, 1474, 1479, 1484, 1577, 1613, 1684, 1743, 3042, 3072, 3111, 3145, 3164, 3164, 3166, 3174, 3210, 3227, 3242, 3256
Zero-point energy: 5.421 eV
Entropy at 298.15 K (vibrations below 60 cm^-1 counted as 60): 528.9 J/(mol K)
Rotational constants (GHz): 1.414, 0.225, 0.211

**Cc1cc(/C=N/O)c(Br)c2cncc(NC(=O)c3cccnc3)c12, C17H13BrN4O2**

Frequencies (harmonic, cm-1): 15, 23, 28, 41, 50, 75, 91, 114, 120, 143, 165, 188, 213, 219, 272, 278, 294, 308, 312, 333, 354, 378, 385, 414, 426, 428, 462, 465, 495, 508, 559, 583, 603, 616, 620, 634, 677, 682, 716, 738, 740, 793, 799, 843, 845, 896, 918, 930, 937, 962, 966, 987, 991, 1018, 1019, 1040, 1042, 1055, 1065, 1079, 1089, 1129, 1145, 1196, 1217, 1239, 1253, 1273, 1292, 1297, 1319, 1347, 1370, 1384, 1398, 1408, 1420, 1449, 1452, 1468, 1496, 1504, 1514, 1530, 1556, 1585, 1618, 1633, 1640, 1651, 1666, 1746, 3031, 3107, 3140, 3157, 3167, 3180, 3198, 3204, 3205, 3215, 3218, 3671, 3837
Zero-point energy: 7.474 eV
Entropy at 298.15 K (vibrations below 60 cm^-1 counted as 60): 635.4 J/(mol K)
Rotational constants (GHz): 0.418, 0.087, 0.073

**Cc1cc(/C=N\O)c(Br)c2cncc(NC(=O)c3cccnc3)c12, C17H13BrN4O2**

Frequencies (harmonic, cm-1): 18, 25, 31, 42, 59, 76, 93, 128, 135, 150, 166, 193, 194, 255, 261, 270, 293, 298, 329, 333, 362, 396, 415, 417, 447, 462, 474, 490, 499, 515, 564, 598, 613, 621, 622, 641, 677, 716, 719, 739, 749, 793, 833, 840, 845, 887, 896, 917, 930, 937, 949, 969, 991, 1002, 1016, 1034, 1042, 1055, 1065, 1082, 1093, 1128, 1139, 1195, 1217, 1251, 1261, 1272, 1296, 1306, 1341, 1352, 1365, 1371, 1392, 1409, 1411, 1419, 1448, 1451, 1492, 1502, 1514, 1530, 1542, 1584, 1618, 1634, 1640, 1646, 1694, 1747, 3054, 3129, 3135, 3159, 3170, 3180, 3189, 3200, 3203, 3216, 3216, 3625, 3839
Zero-point energy: 7.485 eV
Entropy at 298.15 K (vibrations below 60 cm^-1 counted as 60): 629.3 J/(mol K)
Rotational constants (GHz): 0.432, 0.092, 0.080

**C#CC/N=C/C=C/c1cccs1, C10H9NS**

Frequencies (harmonic, cm-1): 28, 45, 68, 77, 152, 187, 210, 287, 304, 320, 362, 414, 506, 516, 583, 604, 643, 647, 666, 709, 713, 768, 827, 866, 874, 918, 937, 977, 995, 1016, 1058, 1065, 1100, 1178, 1231, 1249, 1255, 1288, 1321, 1356, 1380, 1410, 1469, 1486, 1558, 1667, 1690, 2180, 2989, 3006, 3073, 3146, 3176, 3210, 3228, 3255, 3465
Zero-point energy: 4.321 eV
Entropy at 298.15 K (vibrations below 60 cm^-1 counted as 60): 456.6 J/(mol K)
Rotational constants (GHz): 3.158, 0.250, 0.242

**C#CC/N=C/C=C\c1cccs1, C10H9NS**

Frequencies (harmonic, cm-1): 20, 35, 75, 88, 183, 192, 197, 267, 296, 319, 434, 467, 510, 522, 582, 588, 642, 652, 666, 714, 758, 787, 796, 858, 872, 921, 938, 990, 998, 1022, 1056, 1065, 1095, 1125, 1148, 1236, 1254, 1281, 1351, 1376, 1393, 1442, 1476, 1487, 1564, 1646, 1688, 2182, 2992, 3046, 3077, 3162, 3194, 3215, 3229, 3255, 3466
Zero-point energy: 4.333 eV
Entropy at 298.15 K (vibrations below 60 cm^-1 counted as 60): 452.3 J/(mol K)
Rotational constants (GHz): 1.904, 0.335, 0.299

**C#CC/N=C\C=C/c1cccs1, C10H9NS**

Frequencies (harmonic, cm-1): 28, 47, 50, 93, 167, 187, 235, 248, 320, 345, 431, 486, 509, 570, 586, 623, 644, 662, 671, 715, 758, 779, 792, 857, 873, 918, 924, 986, 997, 1002, 1023, 1066, 1095, 1105, 1147, 1238, 1256, 1287, 1352, 1379, 1395, 1442, 1474, 1507, 1562, 1636, 1677, 2175, 3026, 3100, 3127, 3158, 3189, 3218, 3231, 3256, 3464
Zero-point energy: 4.345 eV
Entropy at 298.15 K (vibrations below 60 cm^-1 counted as 60): 450.8 J/(mol K)
Rotational constants (GHz): 2.490, 0.336, 0.305